## Bonds broken and formed, calculated (isolated molecules, 298.15 K, bond dissociation enthalpies in kJ/mol, ±2 kJ/mol)

C=CCCC(=S)OC[N+](=O)[O-] + O → C=CCO + CC(=S)OC[N+](=O)[O-]: ΔH 52.5 kJ/mol
  broken: C-C in C=CCCC(=S)OC[N+](=O)[O-] 265.9, O-H in O 496.4
  formed: C-O in C=CCO 331.2, C-H in CC(=S)OC[N+](=O)[O-] 378.6

COC(=O)C1CN(C2CC2)CCO1 + N → NC1CN(C2CC2)CCO1 + COC=O: ΔH 22.7 kJ/mol
  broken: C-C in COC(=O)C1CN(C2CC2)CCO1 371.2, N-H in N 448.6
  formed: C-N in NC1CN(C2CC2)CCO1 381.2, C-H in COC=O 415.9

CCOC(=O)C(O)F + OO → O=C(O)C(O)F + CCOO: ΔH -8.1 kJ/mol
  broken: C-O in CCOC(=O)C(O)F 429.5, O-O in OO 209.5
  formed: C-O in O=C(O)C(O)F 462.6, O-O in CCOO 184.5

CC(C)(C)C1CC(S(C)(=O)=O)C(=O)O1 + F → CS(=O)(=O)C1CC(F)OC1=O + CC(C)C: ΔH 44.7 kJ/mol
  broken: C-C in CC(C)(C)C1CC(S(C)(=O)=O)C(=O)O1 372.0, F-H in F 570.3
  formed: C-F in CS(=O)(=O)C1CC(F)OC1=O 492.7, C-H in CC(C)C 404.9

CC(=O)Nc1cccnc1C(N)=O + ClCl → Cl + NC(=O)c1ncccc1NC(=O)CCl: ΔH -104.7 kJ/mol
  broken: H-C in CC(=O)Nc1cccnc1C(N)=O 409.1, Cl-Cl in ClCl 242.0
  formed: H-Cl in Cl 431.1, C-Cl in NC(=O)c1ncccc1NC(=O)CCl 324.7

O=Cc1nnon1 + N → NC(=O)c1nnon1 + [H][H]: ΔH -31.1 kJ/mol
  broken: C-H in O=Cc1nnon1 388.4, N-H in N 448.6
  formed: C-N in NC(=O)c1nnon1 432.7, H-H in [H][H] 435.4